Electron affinities of radicals, computed (gas phase, 298.15 K, machine-learned potential, ±0.6 kcal/mol)

radical	anion	electron affinity (kcal/mol)
[CH2]C(=O)NC(CC=C)=NO	C=CCC(=NO)NC([CH2-])=O	44.8
O=C(O)[C]1CCC(=O)C(C(=O)O)C1	O=C(O)[C-]1CCC(=O)C(C(=O)O)C1	50.2
C=CCC(=N[O])NC(C)=O	C=CCC(=N[O-])NC(C)=O	55.1
C=CCC([N]C(C)=O)=NO	C=CCC(=NO)[N-]C(C)=O	63.5
O=C(O)[C]1CC(C(=O)O)CCC1=O	O=C(O)[C-]1CC(C(=O)O)CCC1=O	74.5
[O]C(=O)C1CC(C(=O)O)CCC1=O	O=C(O)C1CCC(=O)C(C(=O)[O-])C1	92.6
[O]C(=O)C1CCC(=O)C(C(=O)O)C1	O=C([O-])C1CCC(=O)C(C(=O)O)C1	95.3